**Tautomeric equilibria, computed (isolated molecules, 298.15 K, ±1.9 kJ/mol)**

| tautomer A | tautomer B | ΔH (A to B) (kJ/mol) | ΔG (A to B) (kJ/mol) |
| --- | --- | --- | --- |
| C#CC(=CC(C)=O)C1CC1 | C#CC(C=C(C)O)=C1CC1 | 66.3 | 67.0 |
| C#CC(=CC(C)=O)C1CC1 | C#CC(=CC(=C)O)C1CC1 | 42.4 | 45.1 |
| C#CC(=CC(C)=O)C1CC1 | C#CC(CC(C)=O)=C1CC1 | 48.8 | 46.3 |
| C#CC(=CC(C)=O)C1CC1 | C#CC(CC(=C)O)=C1CC1 | 96.1 | 95.8 |
| C#CC(=COC(C)=O)C1CC1 | C#CC(=COC(=C)O)C1CC1 | 113.4 | 114.7 |